**Bond lengths and angles of CS[C@]1(Cl)CS[C@]2(Br)O[C@@H](Cl)[C@H](C=O)C[C@]23CCC[C@@H]31, computed (isolated molecules, atoms numbered as in the SMILES, hydrogens last)**

bond,length (Å)
C1-S2,1.797
S2-C3,1.811
C3-Cl4,1.828
C3-C5,1.523
C5-S6,1.798
S6-C7,1.792
C7-Br8,2.049
C7-O9,1.379
O9-C10,1.412
C10-Cl11,1.785
C10-C12,1.532
C12-C13,1.521
C13=O14,1.206
C12-C15,1.535
C15-C16,1.539
C16-C17,1.544
C17-C18,1.544
C18-C19,1.548
C19-C20,1.537
C20-C3,1.552
C16-C7,1.525
C20-C16,1.547
C1-H21,1.088
C1-H22,1.087
C1-H23,1.088
C5-H24,1.089
C5-H25,1.087
C10-H26,1.087
C12-H27,1.091
C13-H28,1.101
C15-H29,1.088
C15-H30,1.089
C17-H31,1.089
C17-H32,1.088
C18-H33,1.089
C18-H34,1.088
C19-H35,1.088
C19-H36,1.089
C20-H37,1.090

angle,value (degrees)
C1-S2-C3,101.5
S2-C3-Cl4,108.3
S2-C3-C5,112.9
S2-C3-C20,112.1
Cl4-C3-C5,104.9
Cl4-C3-C20,105.5
C5-C3-C20,112.4
C3-C5-S6,112.5
C5-S6-C7,96.2
S6-C7-Br8,107.4
S6-C7-O9,104.9
S6-C7-C16,114.7
Br8-C7-O9,108.2
Br8-C7-C16,108.8